## Reaction energies (computed, isolated molecules, 298.15 K, from a machine-learned potential, ±3 kJ/mol)

{"reaction": "COc1cc(Cl)c(Br)o1 + hydrogen chloride, Cl → COc1ccc(Br)o1 + chlorine, ClCl", "heat_of_reaction_kj_per_mol": 108.8, "gibbs_energy_of_reaction_kj_per_mol": 107.3}
{"reaction": "COc1cc([N+](=O)[O-])c(Br)o1 + water, O → COc1ccc(Br)o1 + nitric acid, O[N+](=O)[O-]", "heat_of_reaction_kj_per_mol": 106.6, "gibbs_energy_of_reaction_kj_per_mol": 101.1}
{"reaction": "COc1ccc(Cl)o1 + hydrogen bromide, Br → COc1ccc(Br)o1 + hydrogen chloride, Cl", "heat_of_reaction_kj_per_mol": -3.3, "gibbs_energy_of_reaction_kj_per_mol": -3.3}
{"reaction": "COc1oc(Br)cc1Cl + hydrogen chloride, Cl → COc1ccc(Br)o1 + chlorine, ClCl", "heat_of_reaction_kj_per_mol": 98.6, "gibbs_energy_of_reaction_kj_per_mol": 99.0}
{"reaction": "COc1oc(Br)cc1[N+](=O)[O-] + water, O → COc1ccc(Br)o1 + nitric acid, O[N+](=O)[O-]", "heat_of_reaction_kj_per_mol": 106.4, "gibbs_energy_of_reaction_kj_per_mol": 102.3}
{"reaction": "ClCOc1ccc(Br)o1 + hydrogen chloride, Cl → COc1ccc(Br)o1 + chlorine, ClCl", "heat_of_reaction_kj_per_mol": 120.5, "gibbs_energy_of_reaction_kj_per_mol": 118.3}